**Conformers, computed (gas phase, atoms numbered as in the SMILES, hydrogens last, ±0.004 eV)**

CP(C)c1cc(/C=C/[C@@H]2CCC[C@@H]3CCCCC[C@@H]3C2)nnn1:

conformer: shape | relative energy (eV)
1: C1-P2-C4-C5 126°; C5-C6-C7-C8 -179°; C7-C8-C9-C10 -122° | 0.000
2: C1-P2-C4-C5 -134°; C5-C6-C7-C8 -4°; C7-C8-C9-C10 -123° | 0.009
3: C1-P2-C4-C5 128°; C5-C6-C7-C8 1°; C7-C8-C9-C10 -122° | 0.010
4: C1-P2-C4-C5 168°; C5-C6-C7-C8 177°; C7-C8-C9-C10 113° | 0.025
5: C1-P2-C4-C5 -70°; C5-C6-C7-C8 175°; C7-C8-C9-C10 11° | 0.036

CP(C)c1cc(/C=C\[C@@H]2CCC[C@@H]3CCCCC[C@@H]3C2)nnn1:

1: C1-P2-C4-C5 -35°; C5-C6-C7-C8 167°; C7-C8-C9-C10 -149° | 0.000
2: C1-P2-C4-C5 165°; C5-C6-C7-C8 166°; C7-C8-C9-C10 -149° | 0.007
3: C1-P2-C4-C5 164°; C5-C6-C7-C8 164°; C7-C8-C9-C10 -147° | 0.066
4: C1-P2-C4-C5 -131°; C5-C6-C7-C8 41°; C7-C8-C9-C10 -168° | 0.077
5: C1-P2-C4-C5 32°; C5-C6-C7-C8 167°; C7-C8-C9-C10 -147° | 0.099

CP(C)c1cc(/C=C\[C@@H]2CCC[C@@H]3CCCCC[C@H]3C2)nnn1:

1: C1-P2-C4-C5 158°; C5-C6-C7-C8 165°; C7-C8-C9-C10 -146° | 0.000
2: C1-P2-C4-C5 176°; C5-C6-C7-C8 -29°; C7-C8-C9-C10 -135° | 0.014
3: C1-P2-C4-C5 -40°; C5-C6-C7-C8 -158°; C7-C8-C9-C10 -98° | 0.040
4: C1-P2-C4-C5 164°; C5-C6-C7-C8 169°; C7-C8-C9-C10 -149° | 0.053

CP(C)c1cc(/C=N\O)c2cncnc2n1:

1: C1-P2-C4-C5 165°; C5-C6-C7-N8 -122°; C7-N8-O9-H25 179° | 0.000
2: C1-P2-C4-C5 -166°; C5-C6-C7-N8 34°; C7-N8-O9-H25 177° | 0.000
3: C1-P2-C4-C5 165°; C5-C6-C7-N8 121°; C7-N8-O9-H25 -179° | 0.007
4: C1-P2-C4-C5 61°; C5-C6-C7-N8 30°; C7-N8-O9-H25 176° | 0.010
5: C1-P2-C4-C5 134°; C5-C6-C7-N8 122°; C7-N8-O9-H25 -178° | 0.031